One bond to hydrogen stretched or pressed, calculated positions (Å) and forces (eV/Å, ±0.009). Atoms in the order of the SMILES, hydrogens last

| molecule | bond | relaxed length (Å) | length (Å) | force on H, away from its neighbour (eV/Å) | energy above the relaxed shape (eV) |
| --- | --- | --- | --- | --- | --- |
| CC#C[C@H]1COC(=O)[C@H]1c1ccccc1 | C13–H25 | 1.082 | 0.994 | 3.895 | 0.154 |

CC#C[C@H]1COC(=O)[C@H]1c1ccccc1:

atom x y z Fx Fy Fz
C1 -0.353 -2.776 2.466 -0.028 0.010 -0.023
C2 0.391 -2.110 1.402 -0.021 -0.016 0.036
C3 0.993 -1.538 0.528 0.013 0.014 -0.026
C4 1.678 -0.826 -0.538 -0.016 0.016 0.000
C5 1.220 -1.231 -1.940 0.023 0.000 -0.003
O6 1.613 -0.141 -2.785 0.001 -0.001 -0.015
C7 1.760 0.996 -2.054 -0.029 -0.033 0.053
O8 2.070 2.037 -2.548 0.020 0.037 -0.030
C9 1.458 0.704 -0.590 0.044 0.005 -0.008
C10 0.058 1.131 -0.220 -0.002 -0.001 0.011
C11 -0.236 1.386 1.119 -0.010 0.019 0.053
C12 -1.524 1.734 1.507 0.109 -0.038 -0.019
C13 -2.536 1.827 0.559 3.433 -0.936 -1.058
C14 -2.251 1.581 -0.778 0.139 -0.022 0.016
C15 -0.959 1.238 -1.166 -0.043 -0.003 -0.040
H16 -1.041 -2.077 2.938 0.007 -0.008 -0.003
H17 0.321 -3.161 3.228 0.014 -0.009 0.013
H18 -0.932 -3.607 2.069 0.009 0.005 0.006
H19 2.753 -1.003 -0.468 0.012 -0.005 0.002
H20 0.137 -1.347 -1.981 -0.018 0.001 0.004
H21 1.702 -2.131 -2.308 0.000 -0.005 -0.001
H22 2.177 1.236 0.030 -0.016 -0.012 -0.011
H23 0.549 1.309 1.861 -0.004 -0.003 -0.017
H24 -1.735 1.935 2.549 -0.006 0.000 -0.018
H25 -3.458 2.078 0.834 -3.610 0.983 1.083
H26 -3.028 1.664 -1.524 -0.026 0.002 -0.011
H27 -0.750 1.069 -2.215 0.005 -0.001 0.003